Computed bonds broken and formed (isolated molecules, 298.15 K, bond dissociation enthalpies in kJ/mol, machine-learned potential, ±2 kJ/mol)

CC(=O)NCNC(=O)OCC(C)C + OO -> CC(=O)NCNC(=O)OCC(C)O + CO
Broken: C-C in CC(=O)NCNC(=O)OCC(C)C 373.6, O-O in OO 209.5
Formed: C-O in CC(=O)NCNC(=O)OCC(C)O 406.7, C-O in CO 384.1
ΔH = 583.1 - 790.8 = -207.7 kJ/mol

CC(C)(C)CNCS + ClCl -> Cl + CC(C)(CCl)CNCS
Broken: H-C in CC(C)(C)CNCS 426.0, Cl-Cl in ClCl 242.0
Formed: H-Cl in Cl 431.1, C-Cl in CC(C)(CCl)CNCS 359.3
ΔH = 668.0 - 790.4 = -122.4 kJ/mol

NC(=O)CC(=O)c1cccc(Cl)c1 + O -> O=C(CO)c1cccc(Cl)c1 + NC=O
Broken: C-C in NC(=O)CC(=O)c1cccc(Cl)c1 344.4, O-H in O 496.4
Formed: C-O in O=C(CO)c1cccc(Cl)c1 377.0, C-H in NC=O 392.6
ΔH = 840.8 - 769.6 = 71.2 kJ/mol

Oc1ccsn1 + O -> OO + c1cnsc1
Broken: O-C in Oc1ccsn1 479.2, O-H in O 496.4
Formed: O-O in OO 209.5, C-H in c1cnsc1 464.3
ΔH = 975.6 - 673.8 = 301.8 kJ/mol